## Enthalpies of homolysis of Nc1ccc2ccccc2n1, calculated (gas phase, 298.15 K, from a machine-learned potential, ±0.5 kcal/mol)

{"bond": "C-H", "radicals_formed": "Nc1ccc2ccc[c]c2n1 + hydrogen atom ([H])", "enthalpy_of_homolysis_kcal_per_mol": 114.7}
{"bond": "C-H", "radicals_formed": "Nc1ccc2c[c]ccc2n1 + hydrogen atom ([H])", "enthalpy_of_homolysis_kcal_per_mol": 113.2}
{"bond": "C-H", "radicals_formed": "Nc1[c]cc2ccccc2n1 + hydrogen atom ([H])", "enthalpy_of_homolysis_kcal_per_mol": 112.7}
{"bond": "C-H", "radicals_formed": "Nc1ccc2[c]cccc2n1 + hydrogen atom ([H])", "enthalpy_of_homolysis_kcal_per_mol": 112.6}
{"bond": "C-H", "radicals_formed": "Nc1c[c]c2ccccc2n1 + hydrogen atom ([H])", "enthalpy_of_homolysis_kcal_per_mol": 112.5}
{"bond": "C-H", "radicals_formed": "Nc1ccc2cc[c]cc2n1 + hydrogen atom ([H])", "enthalpy_of_homolysis_kcal_per_mol": 112.5}
{"bond": "C-N", "radicals_formed": "amino radical ([NH2]) + [c]1ccc2ccccc2n1", "enthalpy_of_homolysis_kcal_per_mol": 105.0}
{"bond": "N-H", "radicals_formed": "[NH]c1ccc2ccccc2n1 + hydrogen atom ([H])", "enthalpy_of_homolysis_kcal_per_mol": 95.6}